Computed reaction energies (gas phase, 298.15 K, ±0.5 kcal/mol)

{"reaction": "O=CCC[SiH3] + C#N → N#CC(O)CC[SiH3]", "reaction_enthalpy_kcal_per_mol": -13.0, "gibbs_energy_of_reaction_kcal_per_mol": -2.1}
{"reaction": "O=CCC[SiH3] + CN → CN=CCC[SiH3] + O", "reaction_enthalpy_kcal_per_mol": -4.2, "gibbs_energy_of_reaction_kcal_per_mol": -3.0}
{"reaction": "O=CCC[SiH3] + O → OC(O)CC[SiH3]", "reaction_enthalpy_kcal_per_mol": -7.0, "gibbs_energy_of_reaction_kcal_per_mol": 4.4}
{"reaction": "O=CCC[SiH3] + OO → O=C(O)CC[SiH3] + O", "reaction_enthalpy_kcal_per_mol": -88.5, "gibbs_energy_of_reaction_kcal_per_mol": -87.3}
{"reaction": "O=CCC[SiH3] + ClCl → O=CCC([SiH3])Cl + Cl", "reaction_enthalpy_kcal_per_mol": -26.6, "gibbs_energy_of_reaction_kcal_per_mol": -25.8}
{"reaction": "O=CCC[SiH3] + ClCl → O=CC(Cl)C[SiH3] + Cl", "reaction_enthalpy_kcal_per_mol": -27.8, "gibbs_energy_of_reaction_kcal_per_mol": -27.4}
{"reaction": "O=CCC[SiH3] + CO → COC(O)CC[SiH3]", "reaction_enthalpy_kcal_per_mol": -11.8, "gibbs_energy_of_reaction_kcal_per_mol": 0.8}
{"reaction": "O=CCC[SiH3] + C → CCC=O + C[SiH3]", "reaction_enthalpy_kcal_per_mol": -0.3, "gibbs_energy_of_reaction_kcal_per_mol": -1.3}
{"reaction": "NN1CCOC(Br)C1 → NN1C=COCC1 + Br", "reaction_enthalpy_kcal_per_mol": 15.3, "gibbs_energy_of_reaction_kcal_per_mol": 4.2}
{"reaction": "NN1CCOC(Br)C1 + Cl → NN1CCOC(Cl)C1 + Br", "reaction_enthalpy_kcal_per_mol": 1.7, "gibbs_energy_of_reaction_kcal_per_mol": 1.7}
{"reaction": "NN1CCOC(Br)C1 + N → NC1CN(N)CCO1 + Br", "reaction_enthalpy_kcal_per_mol": -1.0, "gibbs_energy_of_reaction_kcal_per_mol": -0.3}
{"reaction": "NN1CCOC(Br)C1 + ClCl → NN1CC(Cl)OC(Br)C1 + Cl", "reaction_enthalpy_kcal_per_mol": -28.8, "gibbs_energy_of_reaction_kcal_per_mol": -28.3}
{"reaction": "NN1CCOC(Br)C1 + ClCl → NN1CCOC(Br)C1Cl + Cl", "reaction_enthalpy_kcal_per_mol": -34.4, "gibbs_energy_of_reaction_kcal_per_mol": -33.8}